Tautomeric equilibria (calculated, gas phase, 298.15 K, ±3 kJ/mol):

| tautomer A | tautomer B | ΔH (A to B) (kJ/mol) | ΔG (A to B) (kJ/mol) | B at equilibrium (%) |
| --- | --- | --- | --- | --- |
| OC(=NC12CCCC1CC2)c1cccc2ccccc12 | O=C(NC12CCCC1CC2)c1cccc2ccccc12 | -60.9 | -60.7 | >99 |
| OC(=NC12CCCCC1CNCC2)c1ccncn1 | O=C(NC12CCCCC1CNCC2)c1ccncn1 | -81.1 | -79.8 | >99 |
| OC(=NC12CCNC1CCCO2)c1cnncn1 | O=C(NC12CCNC1CCCO2)c1cnncn1 | -45.5 | -47.7 | >99 |
| OC(NC12CCNC1CCNC2)=C1CS1 | O=C(NC12CCNC1CCNC2)C1CS1 | -159.7 | -159.6 | >99 |
| OC(=NC12CCNC1CCNC2)C1CS1 | O=C(NC12CCNC1CCNC2)C1CS1 | -47.3 | -48.3 | >99 |